Enthalpies of isomers, calculated (gas phase, 298.15 K)

C10H11NO3S (±1 kJ/mol):

isomer: relative enthalpy (kJ/mol)
C/C(=C/c1ccc([N+](=O)[O-])cc1)[S@](C)=O: 13.5
C/C(=C\c1ccc([N+](=O)[O-])cc1)[S@](C)=O: 0.0

C4H6FNO2S (±1.7 kJ/mol):

C#CCNS(=O)(=O)CF: 244.9
C#CCS(=O)(=O)NCF: 202.1
CSCC(=O)O/N=C\F: 176.8
C[S@](=O)[C@H]1C(=O)N[C@@H]1F: 100.4
NC(=O)COC(=S)CF: 19.4
NC(=O)CC(=S)OCF: 0.0

C5H8O2S (±0.8 kJ/mol):

O=C(O)[C@H]1CC[C@H]1S: 1.3
O=C(O)[C@H]1CC[C@@H]1S: 0.0

C7H11FO2 (±1.9 kJ/mol):

CC#CCOCOCCF: 218.0
COC(=O)[C@H](F)CC1CC1: 43.2
COC(=O)C[C@H](F)C1CC1: 25.3
C=CC[C@H](F)CC(=O)OC: 0.0

C4H7NOS (±1.4 kJ/mol):

SC/N=C/[C@H]1CO1: 223.6
S/C=N/C[C@H]1CO1: 211.6
NC(=S)C[C@H]1CO1: 133.7
COCCN=C=S: 124.8
CSC[C@H](O)C#N: 83.2
NC(=O)/C=C/CS: 31.0
NC(=O)C/C=C\S: 30.2
C/C(S)=C/C(N)=O: 0.0

C6H10N4O3 (±2 kJ/mol):

COc1nnn(C(C)C)c1[N+](=O)[O-]: 273.8
COC(=O)N[C@H](NO)c1ccn[nH]1: 0.0

C9H13F3O2 (±1 kJ/mol):

CC(C)(C)COC(=O)/C=C\C(F)(F)F: 20.8
CC(C)(C)COC(=O)/C=C/C(F)(F)F: 0.0

C7H11NO2 (±0.8 kJ/mol):

N[C@H]1C[C@@H]1/C=C/CC(=O)O: 3.8
N[C@H]1C[C@@H]1/C=C\CC(=O)O: 2.7
N[C@H]1C[C@H]1/C=C\CC(=O)O: 0.2
N[C@H]1C[C@H]1/C=C/CC(=O)O: 0.0